**Proton affinities, calculated (gas phase, 298.15 K, ±0.6 kcal/mol)**

COc1ccc(N(C)C)o1:

ion formed	atom	proton affinity (kcal/mol)
COc1ccc([NH+](C)C)o1	N	221.3
C[OH+]c1ccc(N(C)C)o1	O	185.5

CN(C)C1CCC(C(N)=O)CC1:

ion formed	atom	proton affinity (kcal/mol)
CN(C)C1CCC(C(N)=[OH+])CC1	O	214.1

CC(=O)NCC(=O)C(=O)Cc1ccc(C#N)cc1:

ion formed	atom	proton affinity (kcal/mol)
CC(=[OH+])NCC(=O)C(=O)Cc1ccc(C#N)cc1	O	210.4
CC(=O)NCC(=O)C(=O)Cc1ccc(C#[NH+])cc1	N	200.1

C#Cc1cc(OC(F)(F)F)nc(C(C)C)c1:

ion formed	atom	proton affinity (kcal/mol)
C#Cc1cc(OC(F)(F)F)[nH+]c(C(C)C)c1	N	217.8
C#Cc1cc([OH+]C(F)(F)F)nc(C(C)C)c1	O	169.1